# Calculated enthalpies of homolysis (gas phase, 298.15 K, some bonds left out, machine-learned potential, ±1.9 kJ/mol)

## CPC#N

| bond | radicals formed | enthalpy of homolysis (kJ/mol) |
| --- | --- | --- |
| C-P | methyl radical ([CH3]) + N#C[PH] | 300.2 |
| P-H | C[P]C#N + hydrogen atom ([H]) | 326.9 |
| C-H | [CH2]PC#N + hydrogen atom ([H]) | 418.3 |
| C-P | C[PH] + [C]#N | 433.2 |

## C=CCN=CC=O

| bond | radicals formed | enthalpy of homolysis (kJ/mol) |
| --- | --- | --- |
| C-N | allyl radical ([CH2]C=C) + [N]=CC=O | 260.2 |
| C-H | C=C[CH]N=CC=O + hydrogen atom ([H]) | 304.4 |
| C-C | [CH]=NCC=C + formyl radical ([CH]=O) | 346.2 |
| C-C | vinyl radical ([CH]=C) + [CH2]N=CC=O | 352.0 |
| C-H | C=CCN=C[C]=O + hydrogen atom ([H]) | 388.9 |
| C-H | C=CCN=[C]C=O + hydrogen atom ([H]) | 403.7 |
| C-H | C=[C]CN=CC=O + hydrogen atom ([H]) | 457.3 |
| C-H | [CH]=CCN=CC=O + hydrogen atom ([H]) | 465.9 |

## C#CC1COC(O)C1

| bond | radicals formed | enthalpy of homolysis (kJ/mol) |
| --- | --- | --- |
| C-H | C#C[C]1COC(O)C1 + hydrogen atom ([H]) | 362.5 |
| C-H | C#CC1[CH]OC(O)C1 + hydrogen atom ([H]) | 401.2 |
| C-H | C#CC1CO[C](O)C1 + hydrogen atom ([H]) | 403.1 |
| C-O | C#CC1C[CH]OC1 + hydroxyl radical ([OH]) | 413.3 |
| C-H | C#CC1[CH]C(O)OC1 + hydrogen atom ([H]) | 423.7 |
| O-H | C#CC1COC([O])C1 + hydrogen atom ([H]) | 445.3 |
| C-C | [C]#C + OC1C[CH]CO1 | 513.6 |
| C-H | [C]#CC1COC(O)C1 + hydrogen atom ([H]) | 558.5 |

## C#CC(O)C=CC=O

| bond | radicals formed | enthalpy of homolysis (kJ/mol) |
| --- | --- | --- |
| C-H | C#C[C](O)C=CC=O + hydrogen atom ([H]) | 267.2 |
| C-O | C#C[CH]C=CC=O + hydroxyl radical ([OH]) | 288.8 |
| C-C | C#C[CH]O + [CH]=CC=O | 358.5 |
| C-C | [C]#C + O=CC=C[CH]O | 377.7 |
| C-H | C#CC(O)C=C[C]=O + hydrogen atom ([H]) | 379.1 |
| C-C | [CH]=CC(O)C#C + formyl radical ([CH]=O) | 407.1 |
| O-H | C#CC([O])C=CC=O + hydrogen atom ([H]) | 452.2 |
| C-H | C#CC(O)C=[C]C=O + hydrogen atom ([H]) | 460.2 |
| C-H | C#CC(O)[C]=CC=O + hydrogen atom ([H]) | 460.2 |
| C-H | [C]#CC(O)C=CC=O + hydrogen atom ([H]) | 559.0 |

## CC(C)(C)C1(O)CCS1

| bond | radicals formed | enthalpy of homolysis (kJ/mol) |
| --- | --- | --- |
| C-C | tert-butyl radical (C[C](C)C) + O[C]1CCS1 | 351.8 |
| C-C | methyl radical ([CH3]) + C[C](C)C1(O)CCS1 | 357.2 |
| C-O | CC(C)(C)[C]1CCS1 + hydroxyl radical ([OH]) | 389.8 |
| C-H | CC(C)(C)C1(O)C[CH]S1 + hydrogen atom ([H]) | 394.9 |
| C-H | CC(C)(C)C1(O)[CH]CS1 + hydrogen atom ([H]) | 415.1 |
| C-H | [CH2]C(C)(C)C1(O)CCS1 + hydrogen atom ([H]) | 429.5 |

## FCC=CC=NC(F)F

| bond | radicals formed | enthalpy of homolysis (kJ/mol) |
| --- | --- | --- |
| C-H | F[CH]C=CC=NC(F)F + hydrogen atom ([H]) | 336.8 |
| C-H | FCC=CC=N[C](F)F + hydrogen atom ([H]) | 352.4 |
| C-N | [N]=CC=CCF + F[CH]F | 357.4 |
| C-F | fluorine atom ([F]) + [CH2]C=CC=NC(F)F | 389.0 |
| C-F | F[CH]N=CC=CCF + fluorine atom ([F]) | 418.4 |
| C-H | FCC=C[C]=NC(F)F + hydrogen atom ([H]) | 420.5 |
| C-C | [CH2]F + [CH]=CC=NC(F)F | 431.7 |
| C-C | [CH]=CCF + [CH]=NC(F)F | 451.6 |
| C-H | FCC=[C]C=NC(F)F + hydrogen atom ([H]) | 451.8 |
| C-H | FC[C]=CC=NC(F)F + hydrogen atom ([H]) | 464.7 |

## CC1NCC(N(C)C)N1

| bond | radicals formed | enthalpy of homolysis (kJ/mol) |
| --- | --- | --- |
| C-N | CC1N[CH]CN1 + C[N]C | 316.9 |
| C-N | C[N]C1CNC(C)N1 + methyl radical ([CH3]) | 326.8 |
| C-C | methyl radical ([CH3]) + CN(C)C1CN[CH]N1 | 352.0 |
| C-H | CC1NC[C](N(C)C)N1 + hydrogen atom ([H]) | 380.4 |
| C-H | C[C]1NCC(N(C)C)N1 + hydrogen atom ([H]) | 382.4 |
| C-H | [CH2]N(C)C1CNC(C)N1 + hydrogen atom ([H]) | 387.7 |
| C-H | CC1N[CH]C(N(C)C)N1 + hydrogen atom ([H]) | 389.9 |
| N-H | CC1[N]CC(N(C)C)N1 + hydrogen atom ([H]) | 390.0 |
| N-H | CC1[N]C(N(C)C)CN1 + hydrogen atom ([H]) | 396.7 |
| C-H | [CH2]C1NCC(N(C)C)N1 + hydrogen atom ([H]) | 429.2 |

## C1CC1C1CS1

| bond | radicals formed | enthalpy of homolysis (kJ/mol) |
| --- | --- | --- |
| C-H | C1S[C]1C1CC1 + hydrogen atom ([H]) | 413.8 |
| C-H | [CH]1SC1C1CC1 + hydrogen atom ([H]) | 423.1 |
| C-C | [CH]1CC1 + [CH]1CS1 | 426.4 |
| C-H | C1C[C]1C1CS1 + hydrogen atom ([H]) | 430.6 |
| C-H | [CH]1CC1C1CS1 + hydrogen atom ([H]) | 456.7 |